# Calculated bond strengths of CC(=O)OCC(N)COC(C)=O (isolated molecules, 298.15 K, ±2 kJ/mol)

bond	radicals formed	bond dissociation enthalpy (kJ/mol)
C-C	methyl radical, [CH3] + CC(=O)OCC(N)CO[C]=O	400.2
C-O	acetyl radical, C[C]=O + CC(=O)OCC(N)C[O]	421.8
C-O	CC([O])=O + [CH2]C(N)COC(C)=O	379.0
C-C	[CH2]OC(C)=O + CC(=O)OC[CH]N	340.1
C-N	CC(=O)OC[CH]COC(C)=O + amino radical, [NH2]	366.4
C-H	[CH2]C(=O)OCC(N)COC(C)=O + hydrogen atom, [H]	415.6
C-H	CC(=O)O[CH]C(N)COC(C)=O + hydrogen atom, [H]	413.3
C-H	CC(=O)OC[C](N)COC(C)=O + hydrogen atom, [H]	382.3
N-H	CC(=O)OCC([NH])COC(C)=O + hydrogen atom, [H]	428.9